# Conformers, computed (isolated molecules, atoms numbered as in the SMILES, hydrogens last, machine-learned potential, ±0.1 kcal/mol)

## Cl[C@H]1OCOO1

conformer: shape; relative energy (kcal/mol)
1: differs in other angles; 0.00
2: differs in other angles; 1.43

## FC(F)(F)O[C@H]1OCOO1

conformer: shape | relative energy (kcal/mol)
1: F1-C2-O5-C6 -63°; C2-O5-C6-O7 153° | 0.00
2: F1-C2-O5-C6 -69°; C2-O5-C6-O7 -66° | 1.69
3: F1-C2-O5-C6 -177°; C2-O5-C6-O7 98° | 1.73
4: F1-C2-O5-C6 160°; C2-O5-C6-O7 -72° | 3.44

## FC(F)[C@H]1OCOO1

conformer: shape; relative energy (kcal/mol)
1: F1-C2-C4-O5 59°; 0.00
2: F1-C2-C4-O5 64°; 1.55
3: F1-C2-C4-O5 -46°; 1.95
4: F1-C2-C4-O5 -46°; 2.02